**Reaction energies (calculated, isolated molecules, 298.15 K, ±0.02 eV)**

reaction: type | ΔH (eV)
C=CC=COCC=C + 1,3-butadiene (C=CC=C) ⇌ C=CCOC=CC1CC=CCC1: Diels-Alder reaction with 1,3-butadiene | -1.537
C=CC=COCC=C + bromine (BrBr) ⇌ C=CCOC(Br)C(Br)C=C: addition of bromine to the C=C bond | -1.031
C=CC=COCC=C + methane (C) ⇌ propene (C=CC) + C=CCOC=C: exchange of groups with methane | 0.325
C=CC=COCC=C + hydrogen chloride (Cl) ⇌ C=CCOC=CC(C)Cl: addition of hydrogen chloride to the C=C bond | -0.574
C=CC=COCC=C + hydrogen bromide (Br) ⇌ C=CCOC=CCCBr: addition of hydrogen bromide to the C=C bond | -0.551
C=CC=COCC=C + water (O) ⇌ C=CCOC=CCCO: addition of water to the C=C bond | -0.177
C=CC=COCC=C + hydrogen ([H][H]) ⇌ C=CC=COCCC: hydrogenation of the C=C bond | -1.384
C=CC=COCC=C + hydrogen chloride (Cl) ⇌ C=CCOC=CCCCl: addition of hydrogen chloride to the C=C bond | -0.462
C=CCOC=CBr + bromine (BrBr) ⇌ BrC=COCC(Br)CBr: addition of bromine to the C=C bond | -1.259
C=CCOC=CBr + water (O) ⇌ C=CCOCC(O)Br: addition of water to the C=C bond | -0.544
C=CCOC=CBr + hydrogen chloride (Cl) ⇌ C=CCOCC(Cl)Br: addition of hydrogen chloride to the C=C bond | -0.454
C=CCOC=CBr + water (O) ⇌ C=CCOC(O)CBr: addition of water to the C=C bond | -0.786
C=CCOC=CBr + hydrogen bromide (Br) ⇌ CC(Br)COC=CBr: addition of hydrogen bromide to the C=C bond | -0.867
C=CCOC=CBr + methane (C) ⇌ propene (C=CC) + COC=CBr: exchange of groups with methane | 0.172
C=CCOC=CBr + hydrogen ([H][H]) ⇌ CCCOC=CBr: hydrogenation of the C=C bond | -1.375
C=CCOC=CBr + 1,3-butadiene (C=CC=C) ⇌ BrC=COCC1CC=CCC1: Diels-Alder reaction with 1,3-butadiene | -1.784